Computed reaction enthalpies from bond strengths (isolated molecules, 298.15 K, bond dissociation enthalpies in kJ/mol, ±2 kJ/mol)

OCCC#CCF + F → OCF + CC#CCF; broken C-C in OCCC#CCF 320.9, F-H in F 570.3; formed C-F in OCF 487.8, C-H in CC#CCF 382.6; ΔH 891.2 - 870.4 = 20.8 kJ/mol

O=CC(O)C(O)C1CO1 + Cl → O=CC(O)C(O)(Cl)C1CO1 + [H][H]; broken C-H in O=CC(O)C(O)C1CO1 387.4, Cl-H in Cl 431.1; formed C-Cl in O=CC(O)C(O)(Cl)C1CO1 336.3, H-H in [H][H] 435.4; ΔH 818.5 - 771.7 = 46.8 kJ/mol